Conformers, computed (gas phase, atoms numbered as in the SMILES, hydrogens last, machine-learned potential, ±0.4 kJ/mol)

CCC(=O)/C=C/[C@H](O)CO:

conformer: shape | ΔE (kJ/mol)
1: C1-C2-C3-O4 0°; C2-C3-C5-C6 178°; C5-C6-C7-O8 2°; C6-C7-O8-H19 -169°; C6-C7-C9-O10 -179°; hydrogen bond O8-H···O10 2.24 Å | 0.0
2: C1-C2-C3-O4 -1°; C2-C3-C5-C6 -178°; C5-C6-C7-O8 8°; C6-C7-O8-H19 74°; C6-C7-C9-O10 -175° | 1.1
3: C1-C2-C3-O4 0°; C2-C3-C5-C6 -179°; C5-C6-C7-O8 -126°; C6-C7-O8-H19 64°; C6-C7-C9-O10 179° | 3.5
4: C1-C2-C3-O4 -1°; C2-C3-C5-C6 1°; C5-C6-C7-O8 5°; C6-C7-O8-H19 -163°; C6-C7-C9-O10 177°; hydrogen bond O8-H···O10 2.25 Å | 4.8

CCC(=O)/C=C\[C@H](O)CO:

1: C1-C2-C3-O4 -1°; C2-C3-C5-C6 -163°; C5-C6-C7-O8 -70°; C6-C7-O8-H19 68°; C6-C7-C9-O10 62°; hydrogen bond O8-H···O4 1.92 Å | 0.0
2: C1-C2-C3-O4 -2°; C2-C3-C5-C6 -163°; C5-C6-C7-O8 -69°; C6-C7-O8-H19 71°; C6-C7-C9-O10 -180°; hydrogen bond O8-H···O4 1.93 Å; hydrogen bond O10-H···O8 2.24 Å | 1.4
3: C1-C2-C3-O4 1°; C2-C3-C5-C6 180°; C5-C6-C7-O8 39°; C6-C7-O8-H19 -53°; C6-C7-C9-O10 -177°; hydrogen bond O8-H···O4 1.76 Å; hydrogen bond O10-H···O8 2.25 Å | 4.2
4: C1-C2-C3-O4 -1°; C2-C3-C5-C6 -162°; C5-C6-C7-O8 -67°; C6-C7-O8-H19 70°; C6-C7-C9-O10 -59°; hydrogen bond O8-H···O4 1.92 Å | 10.2

CC(C)(C)[C@H]1CCN(CCO)S1:

1: C1-C2-C5-C6 -62°; C7-N8-C9-C10 172°; N8-C9-C10-O11 -56°; C9-C10-O11-H31 42° | 0.0
2: C1-C2-C5-C6 59°; C7-N8-C9-C10 79°; N8-C9-C10-O11 56°; C9-C10-O11-H31 -38° | 2.9
3: C1-C2-C5-C6 69°; C7-N8-C9-C10 -77°; N8-C9-C10-O11 -55°; C9-C10-O11-H31 36° | 5.3
4: C1-C2-C5-C6 59°; C7-N8-C9-C10 166°; N8-C9-C10-O11 71°; C9-C10-O11-H31 -65° | 8.4
5: C1-C2-C5-C6 -62°; C7-N8-C9-C10 176°; N8-C9-C10-O11 -176°; C9-C10-O11-H31 -69° | 12.7

C=CCC=C=CB(O)O:

1: C1-C2-C3-C4 -116°; C2-C3-C4-C5 -114°; C5-C6-B7-O8 0°; C6-B7-O8-H17 -1°; C6-B7-O9-H18 180° | 0.0
2: C1-C2-C3-C4 -120°; C2-C3-C4-C5 0°; C5-C6-B7-O8 178°; C6-B7-O8-H17 179°; C6-B7-O9-H18 -1° | 0.2
3: C1-C2-C3-C4 120°; C2-C3-C4-C5 0°; C5-C6-B7-O8 -178°; C6-B7-O8-H17 0°; C6-B7-O9-H18 1° | 9.7
4: C1-C2-C3-C4 -119°; C2-C3-C4-C5 -116°; C5-C6-B7-O8 179°; C6-B7-O8-H17 180°; C6-B7-O9-H18 180° | 18.5

CS[C@H](C)CC(C)(C)C:

1: C1-S2-C3-C4 -166°; S2-C3-C5-C6 -143°; C3-C5-C6-C7 -174° | 0.0
2: C1-S2-C3-C4 -68°; S2-C3-C5-C6 -98°; C3-C5-C6-C7 -65° | 0.4
3: C1-S2-C3-C4 -61°; S2-C3-C5-C6 -136°; C3-C5-C6-C7 67° | 0.7
4: C1-S2-C3-C4 55°; S2-C3-C5-C6 -90°; C3-C5-C6-C7 -65° | 3.3
5: C1-S2-C3-C4 -69°; S2-C3-C5-C6 -175°; C3-C5-C6-C7 42° | 4.2

CC(=O)C[C@H](c1ccccc1)C1CCC1:

1: C1-C2-C4-C5 112°; C2-C4-C5-C6 -62°; C4-C5-C6-C7 -70°; C4-C5-C12-C13 -172° | 0.0
2: C1-C2-C4-C5 -49°; C2-C4-C5-C6 -53°; C4-C5-C6-C7 137°; C4-C5-C12-C13 -171° | 3.1
3: C1-C2-C4-C5 -105°; C2-C4-C5-C6 57°; C4-C5-C6-C7 89°; C4-C5-C12-C13 -171° | 3.7
4: C1-C2-C4-C5 -156°; C2-C4-C5-C6 -159°; C4-C5-C6-C7 -58°; C4-C5-C12-C13 -69° | 4.2
5: C1-C2-C4-C5 -49°; C2-C4-C5-C6 -52°; C4-C5-C6-C7 145°; C4-C5-C12-C13 175° | 6.2